**Conformers (calculated, gas phase, atoms numbered as in the SMILES, hydrogens last, ±0.4 kJ/mol)**

CC(C)(C)c1cnc(CCO)c2nnccc12:

conformer: shape | energy above the lowest (kJ/mol)
- 1: C1-C2-C5-C6 -118°; N7-C8-C9-C10 12°; C8-C9-C10-O11 -66°; C9-C10-O11-H32 64°; hydrogen bond O11-H···N7 2.10 Å | 0.0
- 2: C1-C2-C5-C6 118°; N7-C8-C9-C10 111°; C8-C9-C10-O11 91°; C9-C10-O11-H32 -39°; hydrogen bond O11-H···N13 1.94 Å | 5.0
- 3: C1-C2-C5-C6 0°; N7-C8-C9-C10 97°; C8-C9-C10-O11 -180°; C9-C10-O11-H32 -68° | 10.8

CC(C)(C)c1cnc(CS[C@@H]2CCC[C@@H]3CCCC[C@@H]3N2)s1:

- 1: C1-C2-C5-C6 6°; N7-C8-C9-S10 -107°; C8-C9-S10-C11 48°; C9-S10-C11-C12 -174°; C14 on C15 equatorial; N21 on C20 axial | 0.0
- 2: C1-C2-C5-C6 123°; N7-C8-C9-S10 45°; C8-C9-S10-C11 77°; C9-S10-C11-C12 71°; C14 on C15 equatorial; N21 on C20 axial | 2.6
- 3: C1-C2-C5-C6 118°; N7-C8-C9-S10 152°; C8-C9-S10-C11 113°; C9-S10-C11-C12 70°; C14 on C15 equatorial; N21 on C20 axial | 6.6
- 4: C1-C2-C5-C6 124°; N7-C8-C9-S10 -151°; C8-C9-S10-C11 -114°; C9-S10-C11-C12 66°; C14 on C15 equatorial; N21 on C20 axial | 8.5
- 5: C1-C2-C5-C6 -7°; N7-C8-C9-S10 114°; C8-C9-S10-C11 -63°; C9-S10-C11-C12 -157° | 11.8

CC(C)(C)c1cnc(CS[C@@H]2CCC[C@H]3CCCC[C@@H]3N2)s1:

- 1: C1-C2-C5-C6 -115°; N7-C8-C9-S10 60°; C8-C9-S10-C11 59°; C9-S10-C11-C12 60°; C14 on C15 equatorial; N21 on C20 equatorial | 0.0
- 2: C1-C2-C5-C6 120°; N7-C8-C9-S10 60°; C8-C9-S10-C11 59°; C9-S10-C11-C12 60°; C14 on C15 equatorial; N21 on C20 equatorial | 0.1
- 3: C1-C2-C5-C6 123°; N7-C8-C9-S10 -45°; C8-C9-S10-C11 -72°; C9-S10-C11-C12 -177°; C14 on C15 equatorial; N21 on C20 equatorial | 1.0
- 4: C1-C2-C5-C6 -2°; N7-C8-C9-S10 119°; C8-C9-S10-C11 -51°; C9-S10-C11-C12 -75°; C14 on C15 equatorial; N21 on C20 equatorial | 1.4
- 5: C1-C2-C5-C6 116°; N7-C8-C9-S10 95°; C8-C9-S10-C11 174°; C9-S10-C11-C12 -178°; C14 on C15 equatorial; N21 on C20 equatorial | 6.1

CC(C)(C)c1cnc(CS[C@@H]2CCC[C@H]3CCCC[C@H]3N2)s1:

- 1: C1-C2-C5-C6 -7°; N7-C8-C9-S10 104°; C8-C9-S10-C11 -79°; C9-S10-C11-C12 -171°; C14 on C15 axial; N21 on C20 equatorial | 0.0
- 2: C1-C2-C5-C6 -2°; N7-C8-C9-S10 81°; C8-C9-S10-C11 65°; C9-S10-C11-C12 179°; C14 on C15 equatorial; N21 on C20 axial | 11.4
- 3: C1-C2-C5-C6 -6°; N7-C8-C9-S10 -115°; C8-C9-S10-C11 65°; C9-S10-C11-C12 -90°; C14 on C15 equatorial; N21 on C20 axial | 11.7
- 4: C1-C2-C5-C6 -1°; N7-C8-C9-S10 84°; C8-C9-S10-C11 69°; C9-S10-C11-C12 -177°; C14 on C15 axial; N21 on C20 equatorial | 19.4
- 5: C1-C2-C5-C6 119°; N7-C8-C9-S10 -118°; C8-C9-S10-C11 67°; C9-S10-C11-C12 -78°; C14 on C15 axial; N21 on C20 equatorial | 22.7

CC(C)(C)c1cnc(CS[C@@H]2CO[C@H](C(=O)O)C2)c(C#N)n1:

- 1: C1-C2-C5-C6 -118°; N7-C8-C9-S10 106°; C8-C9-S10-C11 -61°; C9-S10-C11-C12 82°; O13-C14-C15-O16 -12° | 0.0
- 2: C1-C2-C5-C6 -1°; N7-C8-C9-S10 92°; C8-C9-S10-C11 -60°; C9-S10-C11-C12 -61°; O13-C14-C15-O16 -176°; hydrogen bond O17-H···O13 1.92 Å | 1.4
- 3: C1-C2-C5-C6 2°; N7-C8-C9-S10 64°; C8-C9-S10-C11 141°; C9-S10-C11-C12 56°; O13-C14-C15-O16 -26°; hydrogen bond O17-H···N21 2.27 Å | 1.6
- 4: C1-C2-C5-C6 0°; N7-C8-C9-S10 98°; C8-C9-S10-C11 -62°; C9-S10-C11-C12 -63°; O13-C14-C15-O16 -17° | 4.3
- 5: C1-C2-C5-C6 160°; N7-C8-C9-S10 96°; C8-C9-S10-C11 -61°; C9-S10-C11-C12 -62°; O13-C14-C15-O16 -177°; hydrogen bond O17-H···O13 1.92 Å | 5.0

CC(C)(C)c1cnc(Cc2cccnc2)[nH]1:

- 1: C1-C2-C5-C6 120°; N7-C8-C9-C10 134°; C8-C9-C10-C11 -66° | 0.0
- 2: C1-C2-C5-C6 -116°; N7-C8-C9-C10 -110°; C8-C9-C10-C11 56° | 0.2
- 3: C1-C2-C5-C6 120°; N7-C8-C9-C10 154°; C8-C9-C10-C11 106° | 2.3
- 4: C1-C2-C5-C6 -4°; N7-C8-C9-C10 142°; C8-C9-C10-C11 115° | 2.6
- 5: C1-C2-C5-C6 121°; N7-C8-C9-C10 139°; C8-C9-C10-C11 125° | 2.6